**Bond dissociation enthalpies (computed, isolated molecules, 298.15 K, ±2 kJ/mol)**

**CC(=O)C1CCC(=O)C(Cl)C1**

bond  radicals formed                                  bond dissociation enthalpy (kJ/mol)
C-Cl  CC(=O)C1C[CH]C(=O)CC1 + chlorine atom, [Cl]      319.2
C-C   acetyl radical, C[C]=O + O=C1CC[CH]CC1Cl         344.9
C-C   methyl radical, [CH3] + O=[C]C1CCC(=O)C(Cl)C1    355.0
C-H   CC(=O)C1CCC(=O)[C](Cl)C1 + hydrogen atom, [H]    367.8
C-H   CC(=O)[C]1CCC(=O)C(Cl)C1 + hydrogen atom, [H]    376.1
C-H   CC(=O)C1C[CH]C(=O)C(Cl)C1 + hydrogen atom, [H]   389.9
C-H   CC(=O)C1[CH]C(Cl)C(=O)CC1 + hydrogen atom, [H]   406.8
C-H   [CH2]C(=O)C1CCC(=O)C(Cl)C1 + hydrogen atom, [H]  407.3
C-H   CC(=O)C1[CH]CC(=O)C(Cl)C1 + hydrogen atom, [H]   415.0

**CC(=O)C1CCC(=O)C(N(C)C)C1**

bond  radicals formed                                     bond dissociation enthalpy (kJ/mol)
C-N   CC(=O)C1C[CH]C(=O)CC1 + C[N]C                       298.8
C-N   C[N]C1CC(C(C)=O)CCC1=O + methyl radical, [CH3]      322.1
C-H   CC(=O)C1CCC(=O)[C](N(C)C)C1 + hydrogen atom, [H]    329.6
C-C   acetyl radical, C[C]=O + CN(C)C1C[CH]CCC1=O         345.4
C-C   methyl radical, [CH3] + CN(C)C1CC([C]=O)CCC1=O      351.9
C-H   CC(=O)[C]1CCC(=O)C(N(C)C)C1 + hydrogen atom, [H]    368.2
C-H   CC(=O)C1C[CH]C(=O)C(N(C)C)C1 + hydrogen atom, [H]   385.8
C-H   [CH2]N(C)C1CC(C(C)=O)CCC1=O + hydrogen atom, [H]    391.2
C-H   [CH2]C(=O)C1CCC(=O)C(N(C)C)C1 + hydrogen atom, [H]  401.0
C-H   CC(=O)C1[CH]C(N(C)C)C(=O)CC1 + hydrogen atom, [H]   410.5
C-H   CC(=O)C1[CH]CC(=O)C(N(C)C)C1 + hydrogen atom, [H]   415.0

**CC(=O)C1CCC(=O)C(N)C1**

bond  radicals formed                                 bond dissociation enthalpy (kJ/mol)
C-H   CC(=O)C1CCC(=O)[C](N)C1 + hydrogen atom, [H]    309.8
C-N   CC(=O)C1C[CH]C(=O)CC1 + amino radical, [NH2]    335.2
C-C   acetyl radical, C[C]=O + NC1C[CH]CCC1=O         341.4
C-C   methyl radical, [CH3] + NC1CC([C]=O)CCC1=O      351.7
C-H   CC(=O)[C]1CCC(=O)C(N)C1 + hydrogen atom, [H]    372.5
C-H   CC(=O)C1C[CH]C(=O)C(N)C1 + hydrogen atom, [H]   382.0
C-H   [CH2]C(=O)C1CCC(=O)C(N)C1 + hydrogen atom, [H]  401.1
C-H   CC(=O)C1[CH]C(N)C(=O)CC1 + hydrogen atom, [H]   410.9
C-H   CC(=O)C1[CH]CC(=O)C(N)C1 + hydrogen atom, [H]   412.6
N-H   CC(=O)C1CCC(=O)C([NH])C1 + hydrogen atom, [H]   423.0

**CC(=O)C1CCC(=O)C(S(C)(=O)=O)C1**

bond  radicals formed                                          bond dissociation enthalpy (kJ/mol)
C-S   CC(=O)C1C[CH]C(=O)CC1 + C[S](=O)=O                       270.4
C-S   CC(=O)C1CCC(=O)C([S](=O)=O)C1 + methyl radical, [CH3]    308.2
C-C   acetyl radical, C[C]=O + CS(=O)(=O)C1C[CH]CCC1=O         346.5
C-C   methyl radical, [CH3] + CS(=O)(=O)C1CC([C]=O)CCC1=O      356.7
C-H   CC(=O)[C]1CCC(=O)C(S(C)(=O)=O)C1 + hydrogen atom, [H]    379.7
C-H   CC(=O)C1C[CH]C(=O)C(S(C)(=O)=O)C1 + hydrogen atom, [H]   380.7
C-H   CC(=O)C1CCC(=O)[C](S(C)(=O)=O)C1 + hydrogen atom, [H]    398.2
C-H   [CH2]C(=O)C1CCC(=O)C(S(C)(=O)=O)C1 + hydrogen atom, [H]  402.1
C-H   CC(=O)C1[CH]C(S(C)(=O)=O)C(=O)CC1 + hydrogen atom, [H]   403.4
C-H   CC(=O)C1[CH]CC(=O)C(S(C)(=O)=O)C1 + hydrogen atom, [H]   416.6
C-H   [CH2]S(=O)(=O)C1CC(C(C)=O)CCC1=O + hydrogen atom, [H]    437.9